Computed tautomeric equilibria (gas phase, 298.15 K, ±1.5 kJ/mol)

tautomer A: tautomer B; ΔH (A to B) (kJ/mol); ΔG (A to B) (kJ/mol); B at equilibrium (%)
C=CC(=CO)CCO: C=CC(C=O)CCO; -0.7; -4.3; 85
C=CCC(C)=CO: C=CCC(C)C=O; -29.6; -32.0; >99
C=CCC(=CO)C(=C)C: C=CCC(C=O)C(=C)C; -18.2; -21.8; >99
C=CCCC(=CO)CC: C=CCCC(C=O)CC; -33.6; -32.3; >99
CC#CC(C)=CO: CC#CC(C)C=O; -3.9; -5.6; 91
CC#CC(=CO)CBr: CC#CC(C=O)CBr; 1.6; -0.1; 51
CC#CC(=CO)CCF: CC#CC(C=O)CCF; -5.7; -6.3; 93
CC#CC(=CO)CS: CC#CC(C=O)CS; -6.1; -5.5; 90
CC#CCC(Cl)=CO: CC#CCC(Cl)C=O; -17.9; -20.2; >99
CC#CCC(=N)CO: CC#CCC(N)C=O; -12.5; -13.4; >99
CC#CC=C(N)CO: CC#CCC(N)C=O; 0.3; -0.6; 56
CC#CCC(N)=CO: CC#CCC(N)C=O; -21.0; -20.4; >99
CC#CCC=CO: CC#CCCC=O; -40.0; -41.0; >99
C=C(O)C(C)=CO: CC(=O)C(C)C=O; -52.7; -59.6; >99
C=C(O)C(C)C=O: CC(=O)C(C)C=O; -47.6; -51.7; >99
CC(O)=C(C)C=O: CC(=O)C(C)C=O; 12.0; 8.1; 4
CC(=O)C(C)=CO: CC(=O)C(C)C=O; 17.0; 10.8; 1